Calculated vibrations (gas phase, harmonic)

**CO[C@]1(Cl)c2scnc2C[C@@H](C(C)(C)CCl)[C@H]1C, C13H19Cl2NOS**

Frequencies (harmonic, cm-1): 27, 59, 89, 91, 104, 124, 141, 163, 178, 183, 200, 212, 228, 244, 262, 288, 291, 318, 320, 335, 341, 382, 390, 416, 461, 480, 485, 506, 548, 603, 620, 630, 681, 705, 752, 782, 820, 836, 848, 881, 913, 922, 935, 959, 963, 985, 1012, 1028, 1033, 1053, 1099, 1126, 1152, 1162, 1173, 1183, 1192, 1211, 1229, 1237, 1255, 1278, 1294, 1301, 1320, 1339, 1346, 1384, 1392, 1407, 1416, 1427, 1429, 1451, 1475, 1476, 1488, 1491, 1504, 1504, 1508, 1513, 1514, 1518, 1527, 1566, 3030, 3033, 3034, 3036, 3063, 3068, 3083, 3087, 3094, 3102, 3108, 3110, 3127, 3130, 3137, 3144, 3157, 3173, 3226
Zero-point energy: 8.286 eV
Entropy at 298.15 K (vibrations below 60 cm^-1 counted as 60): 578.7 J/(mol K)
Rotational constants (GHz): 0.477, 0.239, 0.213

**COc1ccc(/N=C/C=C/C(C)C)cc1, C13H17NO**

Frequencies (harmonic, cm-1): 27, 41, 44, 73, 94, 137, 172, 193, 220, 229, 241, 256, 275, 287, 351, 385, 409, 429, 446, 467, 514, 524, 548, 602, 650, 732, 770, 820, 841, 855, 863, 873, 933, 949, 969, 970, 976, 983, 1013, 1027, 1084, 1125, 1134, 1135, 1183, 1183, 1202, 1210, 1213, 1242, 1266, 1285, 1315, 1328, 1330, 1348, 1355, 1401, 1402, 1420, 1451, 1480, 1494, 1497, 1506, 1509, 1517, 1518, 1546, 1624, 1654, 1663, 1702, 3020, 3027, 3029, 3031, 3041, 3088, 3102, 3107, 3115, 3119, 3121, 3158, 3173, 3185, 3198, 3205, 3221
Zero-point energy: 7.405 eV
Entropy at 298.15 K (vibrations below 60 cm^-1 counted as 60): 521.9 J/(mol K)
Rotational constants (GHz): 2.516, 0.161, 0.157

**COc1ccc(/N=C/C=C\C(C)C)cc1, C13H17NO**

Frequencies (harmonic, cm-1): 22, 29, 46, 65, 97, 139, 175, 195, 230, 240, 253, 267, 277, 289, 355, 374, 400, 429, 459, 478, 512, 558, 584, 638, 652, 734, 776, 801, 820, 837, 849, 866, 932, 948, 951, 969, 976, 984, 1017, 1026, 1082, 1086, 1125, 1135, 1182, 1183, 1197, 1201, 1213, 1243, 1269, 1284, 1323, 1328, 1333, 1343, 1382, 1401, 1418, 1444, 1454, 1480, 1494, 1497, 1506, 1509, 1516, 1518, 1545, 1624, 1643, 1659, 1693, 3020, 3029, 3031, 3054, 3073, 3087, 3102, 3110, 3117, 3119, 3129, 3158, 3182, 3186, 3198, 3206, 3222
Zero-point energy: 7.413 eV
Entropy at 298.15 K (vibrations below 60 cm^-1 counted as 60): 520.7 J/(mol K)
Rotational constants (GHz): 1.644, 0.193, 0.183

**O=Cc1cc(O)on1, C4H3NO3**

Frequencies (harmonic, cm-1): 122, 172, 204, 301, 381, 416, 498, 650, 680, 698, 787, 788, 946, 1008, 1012, 1021, 1159, 1210, 1380, 1387, 1496, 1532, 1696, 1764, 2998, 3308, 3817
Zero-point energy: 1.948 eV
Entropy at 298.15 K (vibrations below 60 cm^-1 counted as 60): 341.4 J/(mol K)
Rotational constants (GHz): 6.244, 1.372, 1.125

**CC(C)N1CCC[C@H]2SCC[C@]21OCCN(C)c1ncon1, C15H26N4O2S**

Frequencies (harmonic, cm-1): 21, 40, 48, 62, 67, 85, 97, 117, 145, 172, 186, 192, 214, 228, 232, 253, 263, 273, 282, 296, 316, 329, 352, 360, 381, 393, 435, 460, 478, 486, 513, 535, 572, 599, 606, 635, 646, 717, 722, 767, 775, 820, 836, 852, 880, 892, 896, 914, 916, 919, 927, 941, 953, 967, 991, 995, 1010, 1026, 1048, 1051, 1062, 1079, 1096, 1117, 1123, 1141, 1155, 1157, 1162, 1164, 1180, 1194, 1200, 1222, 1230, 1240, 1265, 1281, 1285, 1293, 1302, 1307, 1326, 1332, 1347, 1350, 1360, 1369, 1389, 1398, 1400, 1402, 1410, 1418, 1430, 1432, 1457, 1480, 1484, 1485, 1487, 1490, 1492, 1496, 1501, 1507, 1509, 1516, 1519, 1525, 1585, 1634, 2987, 3021, 3034, 3038, 3042, 3049, 3050, 3053, 3054, 3056, 3068, 3073, 3084, 3086, 3099, 3100, 3105, 3107, 3111, 3118, 3120, 3125, 3133, 3140, 3144, 3269
Zero-point energy: 11.297 eV
Entropy at 298.15 K (vibrations below 60 cm^-1 counted as 60): 633.1 J/(mol K)
Rotational constants (GHz): 0.350, 0.239, 0.203

**CC(=O)[C@]12NCS[C@]1(N)C[C@@](C(=O)O)(C(F)F)C[C@H]2NO, C11H17F2N3O4S**

Frequencies (harmonic, cm-1): 38, 69, 76, 93, 104, 117, 121, 143, 145, 150, 165, 177, 193, 202, 247, 260, 267, 290, 305, 335, 359, 367, 385, 398, 417, 431, 435, 487, 497, 529, 557, 562, 567, 582, 612, 617, 626, 674, 696, 740, 762, 785, 820, 854, 874, 887, 898, 913, 951, 970, 996, 1021, 1027, 1029, 1067, 1085, 1101, 1108, 1114, 1134, 1140, 1154, 1180, 1187, 1209, 1224, 1237, 1267, 1279, 1292, 1299, 1322, 1331, 1363, 1367, 1381, 1393, 1398, 1399, 1411, 1445, 1467, 1479, 1493, 1498, 1507, 1515, 1535, 1660, 1765, 1823, 3035, 3054, 3064, 3080, 3081, 3119, 3129, 3130, 3141, 3166, 3174, 3468, 3504, 3511, 3594, 3752, 3773
Zero-point energy: 8.197 eV
Entropy at 298.15 K (vibrations below 60 cm^-1 counted as 60): 608.0 J/(mol K)
Rotational constants (GHz): 0.425, 0.255, 0.245